Isomers (computed, isolated molecules, 298.15 K)

**C9H13NO3S (±3 kJ/mol)**

isomer                           ΔH relative to the lowest isomer listed (kJ/mol)
CS(=O)(=O)COc1cccc(CN)c1         103.3
CCNS(=O)(=O)c1cccc(OC)c1         82.1
COCNS(=O)(=O)c1cccc(C)c1         80.8
CC(=O)NCOCOCc1cccs1              58.6
CS(=O)(=O)[C@@H](CO)Cc1ccncc1    57.4
C[C@@H](OS(C)(=O)=O)c1ccc(N)cc1  0.0

**C8H12O2 (±0.8 kJ/mol)**

isomer               ΔH relative to the lowest isomer listed (kJ/mol)
C=C(/C=C\CCO)C(C)=O  3.1
C=C(/C=C/CCO)C(C)=O  0.0

**C10H17NO2 (±1 kJ/mol)**

isomer                    ΔH relative to the lowest isomer listed (kJ/mol)
C=CCCC(=O)O/N=C\C(C)(C)C  11.0
C=CCCC(=O)O/N=C/C(C)(C)C  0.0

**C16H28FNO3S (±1.3 kJ/mol)**

isomer                                                      ΔH relative to the lowest isomer listed (kJ/mol)
CC[C@@]12C[C@H](C(=O)OC)C[C@@H](NC)[C@@H]1CCS[C@@]2(F)COC   17.7
CC[C@@]12C[C@@H](C(=O)OC)C[C@@H](NC)[C@@H]1CCS[C@@]2(F)COC  7.7
CC[C@@]12C[C@@H](C(=O)OC)C[C@H](NC)[C@H]1CCS[C@]2(F)COC     6.4
CC[C@@]12C[C@@H](C(=O)OC)C[C@H](NC)[C@@H]1CCS[C@]2(F)COC    0.0